Isomers (calculated, isolated molecules, 298.15 K, from a machine-learned potential, ±0.014 eV):

**C15H15ClN4OS2**

isomer,enthalpy above the lowest of these (eV)
C=CC#C[C@]1(C=C)C[C@](O)(C#N)[C@@H](C)[C@@H](Cl)[C@@H]1Sc1nnsn1,0.000
C=CC#C[C@]1(C=C)C[C@](O)(C#N)[C@@H](C)[C@@H](Cl)[C@H]1Sc1nnsn1,0.089
C=CC#C[C@]1(C=C)C[C@@](O)(C#N)[C@@H](C)[C@H](Cl)[C@H]1Sc1nnsn1,0.131
C=CC#C[C@]1(C=C)C[C@](O)(C#N)[C@H](C)[C@@H](Cl)[C@H]1Sc1nnsn1,0.159

**C14H19F3N4OS2**

isomer,enthalpy above the lowest of these (eV)
C[C@H]([C@H]1C[C@@H]1C(=O)Nc1cnns1)N1CCC[C@@](S)(C(F)(F)F)C1,0.000
C[C@H]([C@H]1C[C@@H]1C(=O)Nc1cnns1)N1CCC[C@](S)(C(F)(F)F)C1,0.078
C[C@H]([C@H]1C[C@H]1C(=O)Nc1cnns1)N1CCC[C@](S)(C(F)(F)F)C1,0.081
C[C@H]([C@@H]1C[C@H]1C(=O)Nc1cnns1)N1CCC[C@](S)(C(F)(F)F)C1,0.174

**C6H10OSi**

isomer,enthalpy above the lowest of these (eV)
C#CC/C=C/OC[SiH3],0.000
C#CC/C=C\OC[SiH3],0.054